Geometry and vibrations (computed, isolated molecules, Å, at the energy minimum)

Oc1ccc(-c2ccccc2)[nH]1, C10H9NO:

Frequencies (harmonic, cm-1): 48, 92, 121, 210, 237, 306, 325, 374, 409, 445, 477, 519, 625, 638, 662, 676, 703, 707, 744, 769, 828, 851, 918, 943, 983, 1000, 1014, 1024, 1045, 1054, 1082, 1101, 1172, 1180, 1202, 1258, 1282, 1319, 1333, 1356, 1435, 1484, 1521, 1542, 1576, 1624, 1640, 1663, 3170, 3180, 3190, 3197, 3209, 3247, 3261, 3678, 3865
Zero-point energy: 105.1 kcal/mol
Entropy at 298.15 K (vibrations below 60 cm^-1 counted as 60): 408.8 J/(mol K)
Rotational constants (GHz): 2.920, 0.511, 0.440

21
C10H9NO
H 0.880 -3.520 1.641
C 0.271 -1.112 -1.306
C -1.027 2.704 1.118
C 0.707 -2.849 0.812
H 0.271 -1.176 2.077
H -1.475 3.439 1.762
N -0.079 1.748 -0.654
C 0.356 -1.531 1.059
C 0.637 -2.430 -1.552
H -0.694 4.784 -0.407
C 0.855 -3.306 -0.495
O -0.409 4.024 -0.918
C 0.127 -0.640 0.003
H 0.067 -0.457 -2.143
C -0.847 1.312 1.378
H 1.135 -4.332 -0.687
H 0.740 -2.774 -2.571
C -0.529 2.920 -0.140
H 0.424 1.672 -1.519
H -1.156 0.787 2.265
C -0.255 0.738 0.278

C=C[C@@H](Br)OC/C=C/C(C)=O, C8H11BrO2:

Frequencies (harmonic, cm-1): 16, 42, 68, 93, 123, 137, 148, 179, 205, 236, 256, 300, 378, 469, 519, 526, 548, 597, 661, 731, 791, 830, 958, 961, 990, 1006, 1011, 1019, 1041, 1047, 1048, 1150, 1165, 1250, 1272, 1278, 1290, 1321, 1325, 1383, 1398, 1439, 1460, 1480, 1489, 1502, 1689, 1704, 1739, 2995, 3039, 3048, 3065, 3120, 3166, 3167, 3171, 3196, 3206, 3264
Zero-point energy: 109.7 kcal/mol
Entropy at 298.15 K (vibrations below 60 cm^-1 counted as 60): 482.4 J/(mol K)
Rotational constants (GHz): 1.482, 0.298, 0.263

22
C8H11BrO2
C -0.500 1.060 -0.662
H -0.181 1.694 1.345
H 1.245 1.799 0.307
C 1.536 -0.078 2.116
C 0.367 1.188 0.541
H 2.339 -1.498 3.554
C -1.701 -0.193 -2.440
H 1.429 -3.514 2.519
C -2.233 1.069 -3.073
H -2.815 0.801 -3.948
Br 3.357 0.709 1.773
C 1.746 -1.447 2.652
O -1.975 -1.288 -2.893
H 1.145 0.613 2.864
H 0.664 -2.490 1.178
H -1.417 1.729 -3.364
H -0.858 2.000 -1.064
H -2.864 1.611 -2.368
C 1.251 -2.543 2.083
H -0.482 -1.038 -0.852
C -0.836 -0.095 -1.243
O 0.783 -0.091 0.976

CO/C=C(/C)CF, C5H9FO:

Frequencies (harmonic, cm-1): 48, 74, 157, 179, 192, 237, 292, 370, 400, 528, 621, 848, 879, 985, 1015, 1039, 1067, 1090, 1182, 1185, 1243, 1271, 1302, 1377, 1422, 1429, 1483, 1485, 1504, 1509, 1515, 1517, 1744, 3022, 3032, 3053, 3090, 3099, 3126, 3138, 3140, 3159
Zero-point energy: 84.4 kcal/mol
Entropy at 298.15 K (vibrations below 60 cm^-1 counted as 60): 380.7 J/(mol K)
Rotational constants (GHz): 4.503, 1.462, 1.185

16
C5H9FO
H 1.705 -3.045 0.693
C -0.295 0.700 -0.300
O 0.816 -1.367 0.009
F 1.210 2.518 -0.299
C 0.836 -2.442 0.932
H -0.065 -3.051 0.837
C 0.902 1.314 -0.938
H -1.342 2.450 0.348
C -0.272 -0.559 0.143
H 0.709 1.560 -1.984
H -1.880 1.825 -1.203
H 0.918 -2.075 1.956
C -1.535 1.535 -0.209
H -1.144 -1.020 0.598
H -2.339 0.992 0.285
H 1.771 0.666 -0.868